## Computed geometry (isolated molecules, Å, at the energy minimum)

### Nc1ccc(C[C@@H](Br)[C@H]2CO2)cc1, C10H12BrNO

25
C10H12BrNO
N 1.17 1.48 -3.43
C 0.46 1.15 -2.28
C -0.25 -0.05 -2.20
C -0.90 -0.41 -1.03
C -0.87 0.40 0.10
C -1.52 -0.02 1.39
C -0.47 -0.54 2.37
Br -1.32 -0.88 4.10
C 0.19 -1.80 1.91
C 1.42 -1.74 1.13
O 1.43 -2.11 2.52
C -0.17 1.60 0.01
C 0.49 1.97 -1.15
H 1.33 2.47 -3.55
H 0.82 1.07 -4.27
H -0.29 -0.71 -3.07
H -1.45 -1.35 -1.00
H -2.26 -0.80 1.21
H -2.04 0.82 1.85
H 0.28 0.22 2.58
H -0.48 -2.65 1.78
H 1.86 -0.77 0.91
H 1.65 -2.54 0.44
H -0.13 2.26 0.87
H 1.03 2.91 -1.19

Rotational constants (GHz): 1.381, 0.268, 0.245

### O=C(O)[C@@H](Br)CCO, C4H7BrO3

15
C4H7BrO3
O -0.96 -1.54 -1.95
C -0.01 -0.81 -1.83
O 0.99 -0.74 -2.72
C 0.21 0.12 -0.66
Br -0.32 1.90 -1.30
C -0.59 -0.28 0.56
C -0.30 0.59 1.76
O 1.09 0.49 2.03
H 0.76 -1.34 -3.44
H 1.27 0.21 -0.44
H -0.33 -1.31 0.79
H -1.66 -0.26 0.32
H -0.89 0.24 2.61
H -0.58 1.63 1.55
H 1.32 1.11 2.72

Rotational constants (GHz): 1.481, 1.106, 0.758